## Conformers (computed, gas phase, atoms numbered as in the SMILES, hydrogens last, ±0.4 kJ/mol)

### CSc1ccncc1OC(C)=O

conformer: shape | ΔE (kJ/mol)
1: C1-S2-C3-C4 70°; C7-C8-O9-C10 -111°; C8-O9-C10-C11 -173° | 0.0
2: C1-S2-C3-C4 -114°; C7-C8-O9-C10 -99°; C8-O9-C10-C11 -173° | 3.9
3: C1-S2-C3-C4 -3°; C7-C8-O9-C10 93°; C8-O9-C10-C11 -1° | 11.3
4: C1-S2-C3-C4 -133°; C7-C8-O9-C10 -108°; C8-O9-C10-C11 18° | 13.6

### C/N=C(/C)C(=O)O

1: N2-C3-C5-O6 -41°; C3-C5-O7-H14 179° | 0.0
2: N2-C3-C5-O6 -114°; C3-C5-O7-H14 -2° | 16.5

### C[Si](C)(C)c1cccc(-c2ccc(C#N)cc2)c1

1: C1-Si2-C5-C6 -179°; C8-C9-C10-C11 -140° | 0.0
2: C1-Si2-C5-C6 6°; C8-C9-C10-C11 -141° | 0.0

### NC(=O)OB(O)O/N=C/c1cc(C(N)=O)c(Cl)[nH]1

1: H19-N1-C2-O3 0°; N1-C2-O4-B5 180°; C2-O4-B5-O6 1°; O4-B5-O6-H21 0°; O4-B5-O7-N8 -179°; hydrogen bond O6-H···O3 1.85 Å | 0.0
2: H19-N1-C2-O3 0°; N1-C2-O4-B5 -179°; C2-O4-B5-O6 0°; O4-B5-O6-H21 0°; O4-B5-O7-N8 2°; hydrogen bond O6-H···O3 1.85 Å | 5.1
3: H19-N1-C2-O3 -2°; N1-C2-O4-B5 -180°; C2-O4-B5-O6 0°; O4-B5-O6-H21 0°; O4-B5-O7-N8 -180°; hydrogen bond O6-H···O3 1.85 Å | 8.3
4: H19-N1-C2-O3 -13°; N1-C2-O4-B5 155°; C2-O4-B5-O6 156°; O4-B5-O6-H21 176°; O4-B5-O7-N8 -177°; hydrogen bond O6-H···N8 2.18 Å | 26.6
5: H19-N1-C2-O3 20°; N1-C2-O4-B5 -145°; C2-O4-B5-O6 -140°; O4-B5-O6-H21 -173°; O4-B5-O7-N8 6° | 30.2

### NC(=O)OB(O)O/N=C\c1cc(C(N)=O)c(Cl)[nH]1

1: H19-N1-C2-O3 -1°; N1-C2-O4-B5 177°; C2-O4-B5-O6 179°; O4-B5-O6-H21 180°; O4-B5-O7-N8 -179°; hydrogen bond O6-H···N8 2.19 Å; hydrogen bond N18-H···O3 1.92 Å; hydrogen bond N18-H···O7 2.10 Å | 0.0
2: H19-N1-C2-O3 0°; N1-C2-O4-B5 180°; C2-O4-B5-O6 0°; O4-B5-O6-H21 0°; O4-B5-O7-N8 -1°; hydrogen bond O6-H···O3 1.86 Å; hydrogen bond N18-H···O7 2.07 Å | 4.7
3: H19-N1-C2-O3 13°; N1-C2-O4-B5 154°; C2-O4-B5-O6 136°; O4-B5-O6-H21 -9°; O4-B5-O7-N8 -7°; hydrogen bond N18-H···O7 2.08 Å | 36.6

### CP(C)[C@]1(CC(=O)C2CCCC2)CS1

1: C1-P2-C4-C5 -86°; P2-C4-C5-C6 -70°; C4-C5-C6-O7 -26°; C5-C6-C8-C9 -73° | 0.0
2: C1-P2-C4-C5 -81°; P2-C4-C5-C6 171°; C4-C5-C6-O7 81°; C5-C6-C8-C9 -83° | 0.8
3: C1-P2-C4-C5 -62°; P2-C4-C5-C6 -82°; C4-C5-C6-O7 -9°; C5-C6-C8-C9 -84° | 2.3
4: C1-P2-C4-C5 -83°; P2-C4-C5-C6 -66°; C4-C5-C6-O7 -63°; C5-C6-C8-C9 65° | 3.1
5: C1-P2-C4-C5 -69°; P2-C4-C5-C6 58°; C4-C5-C6-O7 -113°; C5-C6-C8-C9 70° | 5.1